Computed acidities of C[SiH2]NC(C)=O (isolated molecules, 298.15 K, ±1.8 kJ/mol):

ion formed,atom,deprotonation enthalpy (kJ/mol)
C[SiH2][N-]C(C)=O,N,1484
[CH2-]C(=O)N[SiH2]C,C,1559